Computed conformers (isolated molecules, atoms numbered as in the SMILES, hydrogens last, ±0.1 kcal/mol)

**CC(=O)NC[C@H](c1c[nH]c(Br)n1)[C@@H]1CCC[C@H](OC(F)(F)F)C1**

conformer: shape, relative energy (kcal/mol)
1: C1-C2-N4-C5 176°; C2-N4-C5-C6 -77°; N4-C5-C6-C7 -57°; C5-C6-C7-C8 148°; C5-C6-C13-C14 60°; C6 on C13 equatorial; O18 on C17 equatorial, 0.00
2: C1-C2-N4-C5 -178°; C2-N4-C5-C6 -101°; N4-C5-C6-C7 -172°; C5-C6-C7-C8 -36°; C5-C6-C13-C14 -166°; C6 on C13 equatorial; O18 on C17 equatorial, 0.56
3: C1-C2-N4-C5 174°; C2-N4-C5-C6 -80°; N4-C5-C6-C7 -65°; C5-C6-C7-C8 -42°; C5-C6-C13-C14 -173°; C6 on C13 equatorial; O18 on C17 equatorial, 1.42
4: C1-C2-N4-C5 -177°; C2-N4-C5-C6 -125°; N4-C5-C6-C7 -150°; C5-C6-C7-C8 -102°; C5-C6-C13-C14 -48°; C6 on C13 equatorial; O18 on C17 equatorial, 2.50
5: C1-C2-N4-C5 -179°; C2-N4-C5-C6 -112°; N4-C5-C6-C7 -169°; C5-C6-C7-C8 -11°; C5-C6-C13-C14 54°; C6 on C13 equatorial; O18 on C17 equatorial, 2.64

**CC(=O)NC[C@H](c1c[nH]c(Br)n1)[C@@H]1CCC[C@@H](OC(F)(F)F)C1**

1: C1-C2-N4-C5 -176°; C2-N4-C5-C6 109°; N4-C5-C6-C7 64°; C5-C6-C7-C8 149°; C5-C6-C13-C14 73°; C6 on C13 equatorial; O18 on C17 axial; hydrogen bond N4-H···N12 2.20 Å, 0.00
2: C1-C2-N4-C5 -176°; C2-N4-C5-C6 109°; N4-C5-C6-C7 64°; C5-C6-C7-C8 149°; C5-C6-C13-C14 74°; C6 on C13 equatorial; O18 on C17 axial; hydrogen bond N4-H···N12 2.19 Å, 0.32
3: C1-C2-N4-C5 -174°; C2-N4-C5-C6 70°; N4-C5-C6-C7 175°; C5-C6-C7-C8 116°; C5-C6-C13-C14 180°; C6 on C13 equatorial; O18 on C17 axial, 0.34
4: C1-C2-N4-C5 173°; C2-N4-C5-C6 -79°; N4-C5-C6-C7 -60°; C5-C6-C7-C8 162°; C5-C6-C13-C14 57°; C6 on C13 equatorial; O18 on C17 axial, 1.51
5: C1-C2-N4-C5 179°; C2-N4-C5-C6 118°; N4-C5-C6-C7 -64°; C5-C6-C7-C8 -19°; C5-C6-C13-C14 -161°; C6 on C13 equatorial; O18 on C17 axial, 1.54

**C1CC[C@H]2COCC[C@]23CNCC[C@H]3C1**

1: C3 on C4 axial; C10 on C9 axial; C14 on C9 equatorial; C8 on C9 axial; C4 on C9 equatorial; C15 on C14 equatorial, 0.00
2: C3 on C4 axial; C10 on C9 axial; C14 on C9 equatorial; C8 on C9 axial; C4 on C9 equatorial; C15 on C14 equatorial, 1.16
3: differs in other angles, 7.30
4: C3 on C4 axial; C10 on C9 axial; C14 on C9 equatorial; C8 on C9 axial; C4 on C9 equatorial; C15 on C14 equatorial, 7.44

**C1CC[C@H]2COCC[C@]23CNCC[C@@H]3C1**

1: C3 on C4 axial; C10 on C9 axial; C14 on C9 equatorial; C8 on C9 axial; C4 on C9 equatorial; C15 on C14 axial, 0.00
2: C3 on C4 axial; C10 on C9 axial; C14 on C9 equatorial; C8 on C9 equatorial; C4 on C9 axial; C15 on C14 equatorial, 2.18
3: C3 on C4 axial; C10 on C9 axial; C14 on C9 equatorial; C8 on C9 axial; C4 on C9 equatorial; C15 on C14 axial, 3.56